Bond strengths, calculated (gas phase, 298.15 K, from a machine-learned potential, ±0.5 kcal/mol)

**CC(=O)CNS(=O)(=O)CCl**

bond,radicals formed,bond dissociation enthalpy (kcal/mol)
C-C,methyl radical ([CH3]) + O=[C]CNS(=O)(=O)CCl,87.9
C-C,acetyl radical (C[C]=O) + [CH2]NS(=O)(=O)CCl,79.7
C-N,[CH2]C(C)=O + [NH]S(=O)(=O)CCl,85.9
N-S,CC(=O)C[NH] + O=[S](=O)CCl,77.3
C-S,CC(=O)CN[S](=O)=O + [CH2]Cl,68.7
C-Cl,[CH2]S(=O)(=O)NCC(C)=O + chlorine atom ([Cl]),82.3
C-H,[CH2]C(=O)CNS(=O)(=O)CCl + hydrogen atom ([H]),96.6
C-H,CC(=O)[CH]NS(=O)(=O)CCl + hydrogen atom ([H]),83.9
N-H,CC(=O)C[N]S(=O)(=O)CCl + hydrogen atom ([H]),106.4
C-H,CC(=O)CNS(=O)(=O)[CH]Cl + hydrogen atom ([H]),98.1

**CC(=O)CNS(=O)(=O)CF**

bond,radicals formed,bond dissociation enthalpy (kcal/mol)
C-C,methyl radical ([CH3]) + O=[C]CNS(=O)(=O)CF,87.9
C-C,acetyl radical (C[C]=O) + [CH2]NS(=O)(=O)CF,80.4
C-N,[CH2]C(C)=O + [NH]S(=O)(=O)CF,87.7
N-S,CC(=O)C[NH] + O=[S](=O)CF,77.4
C-S,CC(=O)CN[S](=O)=O + [CH2]F,71.3
C-F,[CH2]S(=O)(=O)NCC(C)=O + fluorine atom ([F]),109.7
C-H,[CH2]C(=O)CNS(=O)(=O)CF + hydrogen atom ([H]),96.9
C-H,CC(=O)[CH]NS(=O)(=O)CF + hydrogen atom ([H]),84.4
N-H,CC(=O)C[N]S(=O)(=O)CF + hydrogen atom ([H]),107.1
C-H,CC(=O)CNS(=O)(=O)[CH]F + hydrogen atom ([H]),101.0